## Bond strengths, calculated (isolated molecules, 298.15 K, some bonds left out, ±0.02 eV)

### CN(C)COC(=O)C(N)C(N)=O

bond	radicals formed	bond dissociation enthalpy (eV)
C-C	CN(C)COC(=O)[CH]N + N[C]=O	3.058
C-H	CN(C)COC(=O)[C](N)C(N)=O + hydrogen atom ([H])	3.153
C-C	CN(C)CO[C]=O + N[CH]C(N)=O	3.244
C-N	CN(C)COC(=O)[CH]C(N)=O + amino radical ([NH2])	3.477
C-N	methyl radical ([CH3]) + C[N]COC(=O)C(N)C(N)=O	3.594
C-N	C[N]C + [CH2]OC(=O)C(N)C(N)=O	3.731
C-O	[CH2]N(C)C + NC(=O)C(N)C([O])=O	3.840
C-H	[CH2]N(C)COC(=O)C(N)C(N)=O + hydrogen atom ([H])	4.109
C-H	CN(C)[CH]OC(=O)C(N)C(N)=O + hydrogen atom ([H])	4.233
C-N	CN(C)COC(=O)C(N)[C]=O + amino radical ([NH2])	4.426
C-O	CN(C)C[O] + NC(=O)C(N)[C]=O	4.453
N-H	CN(C)COC(=O)C([NH])C(N)=O + hydrogen atom ([H])	4.458
N-H	CN(C)COC(=O)C(N)C([NH])=O + hydrogen atom ([H])	5.026

### CN(C)COC(=O)C(N)C1CC1

bond	radicals formed	bond dissociation enthalpy (eV)
C-N	CN(C)COC(=O)[CH]C1CC1 + amino radical ([NH2])	3.327
C-C	CN(C)COC(=O)[CH]N + [CH]1CC1	3.469
C-H	CN(C)COC(=O)[C](N)C1CC1 + hydrogen atom ([H])	3.530
C-N	methyl radical ([CH3]) + C[N]COC(=O)C(N)C1CC1	3.537
C-C	CN(C)CO[C]=O + N[CH]C1CC1	3.612
C-N	C[N]C + [CH2]OC(=O)C(N)C1CC1	3.631
C-H	[CH2]N(C)COC(=O)C(N)C1CC1 + hydrogen atom ([H])	4.141
C-H	CN(C)[CH]OC(=O)C(N)C1CC1 + hydrogen atom ([H])	4.182
C-O	CN(C)C[O] + NC([C]=O)C1CC1	4.314
N-H	CN(C)COC(=O)C([NH])C1CC1 + hydrogen atom ([H])	4.417
C-H	CN(C)COC(=O)C(N)[C]1CC1 + hydrogen atom ([H])	4.652
C-H	CN(C)COC(=O)C(N)C1[CH]C1 + hydrogen atom ([H])	4.726